Calculated bonds broken and formed (isolated molecules, 298.15 K, bond dissociation enthalpies in kJ/mol, from a machine-learned potential, ±2 kJ/mol)

C#Cc1cnc(CC)cn1 + OO (hydrogen peroxide) → C#Cc1cnc(C(C)O)cn1 + O (water): ΔH -271.7 kJ/mol
  broken: C-H in C#Cc1cnc(CC)cn1 359.0, O-O in OO (hydrogen peroxide) 209.5
  formed: C-O in C#Cc1cnc(C(C)O)cn1 343.8, H-O in O (water) 496.4